Proton affinities (calculated, gas phase, 298.15 K, ±2 kJ/mol)

COC(COC(C)=O)=NC[Si](C)(C)C

{"ion_formed": "COC(COC(C)=O)=[NH+]C[Si](C)(C)C", "atom": "N", "proton_affinity_kj_per_mol": 984.4}

COC(COC(F)(F)F)=NCCC(C)=O

{"ion_formed": "COC(COC(F)(F)F)=[NH+]CCC(C)=O", "atom": "N", "proton_affinity_kj_per_mol": 959.4}